Enthalpies of isomers, computed (isolated molecules, 298.15 K):

**C7H18N4O (±0.01 eV)**

isomer: relative enthalpy (eV)
CN(CO)[C@@H]1CC[C@H](NN)NC1: 0.000
CN(CO)[C@@H]1CC[C@@H](NN)NC1: 0.029

**C11H20Si (±0.01 eV)**

C=CC/C=C(\C1CC1)[Si](C)(C)C: 0.000
C=CC/C=C(/C1CC1)[Si](C)(C)C: 0.029

**C7H13NO2Si (±0.009 eV)**

C[Si](C)(C)/N=C/C=C/C(=O)O: 0.000
C[Si](C)(C)/N=C/C=C\C(=O)O: 0.001
C[Si](C)(C)/N=C\C=C\C(=O)O: 0.073
C[Si](C)(C)/N=C\C=C/C(=O)O: 0.219

**C11H16N2O2 (±0.011 eV)**

COC/N=C(\Cc1ccc(N)cc1)OC: 0.000
COC/N=C(/Cc1ccc(N)cc1)OC: 0.154

**C9H16O3 (±0.02 eV)**

O=C(O)[C@@H]1CCCC[C@H]1CCO: 0.000
O=C(O)C1(CO)CCCCCC1: 0.214
O=C(O)CCOCC1CCCC1: 0.598
CC[C@@]1(C)OCC[C@@H]1C(=O)OC: 0.666
OC[C@@H]1CCCO[C@H]2OCC[C@@H]12: 1.464

**C7H12O (±0.008 eV)**

CO[C@@H]1C[C@@H]2CC[C@@H]21: 0.000
CO[C@@H]1C[C@H]2CC[C@H]21: 0.043